Conformers, computed (isolated molecules, atoms numbered as in the SMILES, hydrogens last, ±0.004 eV):

**FC(F)(F)c1ccc(C2=CCC[C@H]2[C@H]2CO2)cc1**

conformer,shape,ΔE (eV)
1,F1-C2-C5-C6 -153°; C7-C8-C9-C10 152°; C12-C13-C14-C15 -150°,0.000
2,F1-C2-C5-C6 180°; C7-C8-C9-C10 142°; C12-C13-C14-C15 -138°,0.014
3,F1-C2-C5-C6 -167°; C7-C8-C9-C10 11°; C12-C13-C14-C15 81°,0.022
4,F1-C2-C5-C6 30°; C7-C8-C9-C10 -21°; C12-C13-C14-C15 -39°,0.029
5,F1-C2-C5-C6 32°; C7-C8-C9-C10 -35°; C12-C13-C14-C15 99°,0.065

**CC(=O)N[C@H](CO)[C@H]1CC[C@H](O)[C@@](NN)([N+](=O)[O-])C1**

conformer,shape,ΔE (eV)
1,C1-C2-N4-C5 176°; C2-N4-C5-C6 64°; N4-C5-C6-O7 -88°; C5-C6-O7-H27 51°; N4-C5-C8-C9 -174°; C5 on C8 equatorial; O12 on C11 equatorial; N14 on C13 axial; N16 on C13 equatorial; hydrogen bond O7-H···O3 1.88 Å,0.000
2,C1-C2-N4-C5 -177°; C2-N4-C5-C6 -76°; N4-C5-C6-O7 156°; C5-C6-O7-H27 -76°; N4-C5-C8-C9 174°; C5 on C8 equatorial; O12 on C11 equatorial; N14 on C13 axial; N16 on C13 equatorial,0.078
3,C1-C2-N4-C5 175°; C2-N4-C5-C6 -133°; N4-C5-C6-O7 -58°; C5-C6-O7-H27 179°; N4-C5-C8-C9 178°,0.161
4,C1-C2-N4-C5 -168°; C2-N4-C5-C6 47°; N4-C5-C6-O7 60°; C5-C6-O7-H27 73°; N4-C5-C8-C9 81°; C5 on C8 equatorial; O12 on C11 equatorial; N14 on C13 axial; N16 on C13 equatorial,0.230
5,C1-C2-N4-C5 178°; C2-N4-C5-C6 40°; N4-C5-C6-O7 -86°; C5-C6-O7-H27 67°; N4-C5-C8-C9 -77°; C5 on C8 equatorial; O12 on C11 equatorial; N14 on C13 axial; N16 on C13 equatorial; hydrogen bond O7-H···O3 1.84 Å; hydrogen bond O12-H···O18 2.12 Å,0.355